## Enthalpies of isomers, calculated (isolated molecules, 298.15 K)

### C20H14N4 (±0.04 eV)

isomer: relative enthalpy (eV)
c1cnc2cc(Nc3n[nH]c4c3ccc3ccccc34)ccc2c1: 0.000
CN[C@@H]1Cc2c1ccc(C#N)c2C#Cc1cnnc2ccccc12: 4.086

### C12H14N2O2 (±0.011 eV)

C[C@@]1(OC(=O)n2cccc2)CC[C@H](C#N)C1: 0.000
C[C@@]1(OC(=O)n2cccc2)CC[C@@H](C#N)C1: 0.009

### C15H26N6S (±0.014 eV)

C(=N\c1nnns1)/N1CCC[C@@H](CCCC2CCNCC2)C1: 0.000
C(=N/c1nnns1)/N1CCC[C@@H](CCCC2CCNCC2)C1: 0.233